Computed acidities (gas phase, 298.15 K, from a machine-learned potential, ±0.5 kcal/mol):

O=Cc1nc(CO)co1:

ion formed         atom  deprotonation enthalpy (kcal/mol)
O=Cc1nc(C[O-])co1  O     361.2

O=Cc1nc(O)co1:

ion formed        atom  deprotonation enthalpy (kcal/mol)
O=Cc1nc([O-])co1  O     337.0

O=[N+]([O-])c1coc(O)n1:

ion formed                 atom  deprotonation enthalpy (kcal/mol)
O=[N+]([O-])c1coc([O-])n1  O     315.0